## Enthalpies of homolysis, calculated (gas phase, 298.15 K, some bonds left out, ±2 kJ/mol)

### O=C(O)C1C(=O)NC1O

bond: radicals formed, enthalpy of homolysis (kJ/mol)
C-O: O=[C]C1C(=O)NC1O + hydroxyl radical ([OH]), 466.1
C-C: O=[C]O + O=C1[CH]C(O)N1, 391.3
C-O: O=C(O)C1[CH]NC1=O + hydroxyl radical ([OH]), 426.8
O-H: [O]C(=O)C1C(=O)NC1O + hydrogen atom ([H]), 470.4
C-H: O=C(O)[C]1C(=O)NC1O + hydrogen atom ([H]), 424.6
N-H: O=C(O)C1C(=O)[N]C1O + hydrogen atom ([H]), 469.3
C-H: O=C(O)C1[C](O)NC1=O + hydrogen atom ([H]), 416.7
O-H: [O]C1NC(=O)C1C(=O)O + hydrogen atom ([H]), 455.0

### O=C(O)C1C(=O)NC1c1ccc(F)cc1

C-O: O=[C]C1C(=O)NC1c1ccc(F)cc1 + hydroxyl radical ([OH]), 460.3
C-C: O=[C]O + O=C1[CH]C(c2ccc(F)cc2)N1, 385.5
C-C: O=C(O)C1[CH]NC1=O + Fc1cc[c]cc1, 436.8
C-F: O=C(O)C1C(=O)NC1c1cc[c]cc1 + fluorine atom ([F]), 529.7
O-H: [O]C(=O)C1C(=O)NC1c1ccc(F)cc1 + hydrogen atom ([H]), 464.5
C-H: O=C(O)[C]1C(=O)NC1c1ccc(F)cc1 + hydrogen atom ([H]), 410.3
N-H: O=C(O)C1C(=O)[N]C1c1ccc(F)cc1 + hydrogen atom ([H]), 457.1
C-H: O=C(O)C1[C](c2ccc(F)cc2)NC1=O + hydrogen atom ([H]), 369.6
C-H: O=C(O)C1C(=O)NC1c1[c]cc(F)cc1 + hydrogen atom ([H]), 474.8
C-H: O=C(O)C1C(=O)NC1c1c[c]c(F)cc1 + hydrogen atom ([H]), 483.0

### O=C(O)C1NC(=O)C1OC(F)(F)F

C-O: O=[C]C1NC(=O)C1OC(F)(F)F + hydroxyl radical ([OH]), 460.0
C-C: O=[C]O + O=C1N[CH]C1OC(F)(F)F, 371.6
C-O: O=C1[CH]C(C(=O)O)N1 + [O]C(F)(F)F, 395.5
C-O: [O]C1C(=O)NC1C(=O)O + F[C](F)F, 404.6
C-F: O=C(O)C1NC(=O)C1O[C](F)F + fluorine atom ([F]), 539.0
O-H: [O]C(=O)C1NC(=O)C1OC(F)(F)F + hydrogen atom ([H]), 466.7
C-H: O=C(O)[C]1NC(=O)C1OC(F)(F)F + hydrogen atom ([H]), 376.9
N-H: O=C(O)C1[N]C(=O)C1OC(F)(F)F + hydrogen atom ([H]), 461.6
C-H: O=C1NC(C(=O)O)[C]1OC(F)(F)F + hydrogen atom ([H]), 409.9

### O=C(O)C1NC(=O)C1Oc1ccccc1

C-O: O=[C]C1NC(=O)C1Oc1ccccc1 + hydroxyl radical ([OH]), 459.3
C-C: O=[C]O + O=C1N[CH]C1Oc1ccccc1, 375.9
C-O: O=C1[CH]C(C(=O)O)N1 + phenoxy radical ([O]c1ccccc1), 275.1
C-O: [O]C1C(=O)NC1C(=O)O + phenyl radical ([c]1ccccc1), 404.1
O-H: [O]C(=O)C1NC(=O)C1Oc1ccccc1 + hydrogen atom ([H]), 465.0
C-H: O=C(O)[C]1NC(=O)C1Oc1ccccc1 + hydrogen atom ([H]), 375.6
C-H: O=C1NC(C(=O)O)[C]1Oc1ccccc1 + hydrogen atom ([H]), 389.9
C-H: O=C(O)C1NC(=O)C1Oc1[c]cccc1 + hydrogen atom ([H]), 474.8
C-H: O=C(O)C1NC(=O)C1Oc1c[c]ccc1 + hydrogen atom ([H]), 471.9
C-H: O=C(O)C1NC(=O)C1Oc1cc[c]cc1 + hydrogen atom ([H]), 475.4

### O=C(O)CC1C(=O)NC1c1ccc(F)cc1

C-O: O=[C]CC1C(=O)NC1c1ccc(F)cc1 + hydroxyl radical ([OH]), 461.7
C-C: O=[C]O + [CH2]C1C(=O)NC1c1ccc(F)cc1, 391.6
C-C: [CH2]C(=O)O + O=C1[CH]C(c2ccc(F)cc2)N1, 372.0
C-C: O=C(O)CC1[CH]NC1=O + Fc1cc[c]cc1, 437.2
C-F: O=C(O)CC1C(=O)NC1c1cc[c]cc1 + fluorine atom ([F]), 529.9
O-H: [O]C(=O)CC1C(=O)NC1c1ccc(F)cc1 + hydrogen atom ([H]), 462.1
C-H: O=C(O)[CH]C1C(=O)NC1c1ccc(F)cc1 + hydrogen atom ([H]), 398.9
C-H: O=C(O)C[C]1C(=O)NC1c1ccc(F)cc1 + hydrogen atom ([H]), 411.7
N-H: O=C(O)CC1C(=O)[N]C1c1ccc(F)cc1 + hydrogen atom ([H]), 460.7
C-H: O=C(O)CC1[C](c2ccc(F)cc2)NC1=O + hydrogen atom ([H]), 368.2
C-H: O=C(O)CC1C(=O)NC1c1[c]cc(F)cc1 + hydrogen atom ([H]), 473.9
C-H: O=C(O)CC1C(=O)NC1c1c[c]c(F)cc1 + hydrogen atom ([H]), 482.2

### O=C(O)CC1CC(=O)N1

C-O: O=[C]CC1CC(=O)N1 + hydroxyl radical ([OH]), 461.9
C-C: O=[C]O + [CH2]C1CC(=O)N1, 391.0
C-C: [CH2]C(=O)O + O=C1C[CH]N1, 362.8
O-H: [O]C(=O)CC1CC(=O)N1 + hydrogen atom ([H]), 465.2
C-H: O=C(O)[CH]C1CC(=O)N1 + hydrogen atom ([H]), 402.1
C-H: O=C(O)C[C]1CC(=O)N1 + hydrogen atom ([H]), 408.1
C-H: O=C(O)CC1[CH]C(=O)N1 + hydrogen atom ([H]), 424.3
N-H: O=C(O)CC1CC(=O)[N]1 + hydrogen atom ([H]), 459.9